Bonds broken and formed (calculated, isolated molecules, 298.15 K, bond dissociation enthalpies in kcal/mol, machine-learned potential, ±0.5 kcal/mol):

COC=CCC=O + hydrogen peroxide (OO) -> O=CCC=CO + methyl hydroperoxide (COO): ΔH -5.0 kcal/mol
  broken: C-O in COC=CCC=O 100.7, O-O in hydrogen peroxide (OO) 50.1
  formed: C-O in O=CCC=CO 111.7, O-O in methyl hydroperoxide (COO) 44.1